# Isomers, computed (isolated molecules, 298.15 K, ±1.4 kJ/mol)

## C13H15NO3S

| isomer | ΔH relative to the lowest isomer listed (kJ/mol) |
| --- | --- |
| C[C@@H](Cc1ccc(C#N)cc1)OC(=O)C[S@@](C)=O | 0.0 |
| C[C@@H](Cc1ccc(C#N)cc1)OC(=O)C[S@](C)=O | 4.5 |

## C5H4N2OS

| isomer | ΔH relative to the lowest isomer listed (kJ/mol) |
| --- | --- |
| O=Cc1nccc(S)n1 | 0.0 |
| N#Cc1csc(CO)n1 | 11.8 |
| N#Cc1nc(CO)cs1 | 21.0 |
| COc1nc(C#N)cs1 | 27.7 |
| CSc1nc(C#N)co1 | 37.7 |
| CSc1coc(C#N)n1 | 63.0 |